Computed molecules in contact (isolated molecules, best geometry found, against the relaxed molecules far apart, ±0.004 eV):

pair: interaction energy (eV), closest contact
CC(C)N with CN: -0.187, H···N 2.24 Å
C1CO1 with C1CCOC1: -0.188, H···O 2.41 Å
c1ccsc1 with CC(=O)O: -0.206, C···H 2.35 Å
FC[C@@H]1CCN1 with O=c1cc[nH]c(=O)[nH]1: -0.509, N···H 1.82 Å